# Computed dissociation curves (isolated molecules, molecules kept rigid in the shapes that they have in contact, zero with the same shapes far apart, machine-learned potential, ±0.4 kJ/mol)

## CC(C)=O and OCCO, O···H

| distance (Å) | energy (kJ/mol) |
| --- | --- |
| 1.46 | -10 |
| 1.66 | -28 |
| 1.86 | -32 |
| 2.06 | -30 |
| 2.26 | -26 |
| 2.56 | -20 |
| 2.86 | -15 |
| 3.36 | -9 |
| 3.86 | -6 |
| 4.86 | -3 |
| 5.86 | -1 |
| 7.86 | -1 |

## CC#C/C=C/S and N, S···N

| distance (Å) | energy (kJ/mol) |
| --- | --- |
| 3.18 | -11 |
| 3.38 | -17 |
| 3.58 | -18 |
| 3.78 | -17 |
| 3.98 | -16 |
| 4.28 | -12 |
| 4.58 | -10 |
| 5.08 | -6 |
| 5.58 | -4 |
| 6.58 | -2 |
| 7.58 | -1 |
| 9.58 | 0 |

## ClCC/C=C/Br and COC, Cl···C

| distance (Å) | energy (kJ/mol) |
| --- | --- |
| 3.58 | -11 |
| 3.78 | -19 |
| 3.98 | -21 |
| 4.18 | -20 |
| 4.38 | -18 |
| 4.68 | -14 |
| 4.98 | -11 |
| 5.48 | -7 |
| 5.98 | -5 |
| 6.98 | -2 |
| 7.98 | -1 |
| 9.98 | 0 |

## C[C@@H]([SiH3])C(=O)O and CNC(C)=O, C···O

| distance (Å) | energy (kJ/mol) |
| --- | --- |
| 2.59 | -17 |
| 2.79 | -27 |
| 2.99 | -29 |
| 3.19 | -27 |
| 3.39 | -25 |
| 3.69 | -20 |
| 3.99 | -15 |
| 4.49 | -10 |
| 4.99 | -6 |
| 5.99 | -3 |
| 6.99 | -2 |
| 8.99 | -1 |

## CSC1CC1 and CC=O, S···C

| distance (Å) | energy (kJ/mol) |
| --- | --- |
| 2.95 | -12 |
| 3.15 | -19 |
| 3.35 | -20 |
| 3.55 | -19 |
| 3.75 | -17 |
| 4.05 | -13 |
| 4.35 | -10 |
| 4.85 | -6 |
| 5.35 | -4 |
| 6.35 | -2 |
| 7.35 | -1 |
| 9.35 | 0 |

## CC[C@@H](C)N=O and Clc1ccccc1, C···Cl

| distance (Å) | energy (kJ/mol) |
| --- | --- |
| 3.57 | -11 |
| 3.77 | -18 |
| 3.97 | -19 |
| 4.17 | -19 |
| 4.37 | -17 |
| 4.67 | -13 |
| 4.97 | -10 |
| 5.47 | -7 |
| 5.97 | -4 |
| 6.97 | -2 |
| 7.97 | -1 |
| 9.97 | 0 |